Bonds broken and formed, computed (gas phase, 298.15 K, bond dissociation enthalpies in kJ/mol, from a machine-learned potential, ±2 kJ/mol)

Nc1ccc(C=C=CCF)cc1 + ClCl -> FCC=C=Cc1ccc(Cl)cc1 + NCl; broken C-N in Nc1ccc(C=C=CCF)cc1 437.0, Cl-Cl in ClCl 242.0; formed C-Cl in FCC=C=Cc1ccc(Cl)cc1 406.6, N-Cl in NCl 256.4; ΔH 679.0 - 663.0 = 16.0 kJ/mol

O=[N+]([O-])c1ccc(C=C=CCO)cc1 + C -> COCC=C=Cc1ccc([N+](=O)[O-])cc1 + [H][H]; broken O-H in O=[N+]([O-])c1ccc(C=C=CCO)cc1 442.1, C-H in C 438.0; formed O-C in COCC=C=Cc1ccc([N+](=O)[O-])cc1 352.7, H-H in [H][H] 435.4; ΔH 880.1 - 788.1 = 92.0 kJ/mol